# Calculated effects of one substituent (isolated molecules, 298.15 K, ±2 kJ/mol)

## Bond dissociation enthalpy

substituent,molecule,product,bond dissociation enthalpy (kJ/mol)
methylsulfonyl,CS(=O)(=O)CC(N)(C#N)c1ccc(N)cc1,[CH2]S(C)(=O)=O + N#C[C](N)c1ccc(N)cc1,284.6
methyl,CCC(N)(C#N)c1ccc(N)cc1,[CH2]C + N#C[C](N)c1ccc(N)cc1,276.6
H,CC(N)(C#N)c1ccc(N)cc1,[CH3] + N#C[C](N)c1ccc(N)cc1,276.8
methoxycarbonyl,COC(=O)CC(N)(C#N)c1ccc(N)cc1,[CH2]C(=O)OC + N#C[C](N)c1ccc(N)cc1,260.3
cyclopropyl,N#CC(N)(CC1CC1)c1ccc(N)cc1,N#C[C](N)c1ccc(N)cc1 + [CH2]C1CC1,267.8

substituent,molecule,product,bond dissociation enthalpy (kJ/mol)
methoxycarbonyl,COC(=O)CNC(=O)C(C)N,COC(=O)C[NH] + CC(N)[C]=O,409.4
ethynyl,C#CCNC(=O)C(C)N,C#CC[NH] + CC(N)[C]=O,409.7
acetyl,CC(=O)CNC(=O)C(C)N,CC(=O)C[NH] + CC(N)[C]=O,411.7
methyl,CCNC(=O)C(C)N,CC[NH] + CC(N)[C]=O,409.9
phenyl,CC(N)C(=O)NCc1ccccc1,CC(N)[C]=O + [NH]Cc1ccccc1,413.0

## Proton affinity

substituent,molecule,product,proton affinity (kJ/mol)
trifluoromethyl,FC(F)(F)NC(=S)NC1CC1,FC(F)(F)NC(=[SH+])NC1CC1,885.2
H,NC(=S)NC1CC1,NC(=[SH+])NC1CC1,921.9
4-(trifluoromethyl)phenyl,FC(F)(F)c1ccc(NC(=S)NC2CC2)cc1,FC(F)(F)c1ccc(NC(=[SH+])NC2CC2)cc1,929.0
oxiranyl,S=C(NC1CC1)NC1CO1,[SH+]=C(NC1CC1)NC1CO1,929.2
2-oxopropyl,CC(=O)CNC(=S)NC1CC1,CC(=O)CNC(=[SH+])NC1CC1,936.8